# Reaction enthalpies from bond strengths (calculated, gas phase, 298.15 K, bond dissociation enthalpies in kcal/mol, ±0.5 kcal/mol)

O=CC(=O)O + OO → O=C(O)C(=O)O + O; broken C-H in O=CC(=O)O 91.2, O-O in OO 50.1; formed C-O in O=C(O)C(=O)O 110.5, H-O in O 118.6; ΔH 141.3 - 229.1 = -87.8 kcal/mol

CSc1csc(S)n1 + C → CSC + Sc1nccs1; broken S-C in CSc1csc(S)n1 88.5, C-H in C 104.7; formed S-C in CSC 72.8, C-H in Sc1nccs1 114.6; ΔH 193.2 - 187.4 = 5.8 kcal/mol

CCC(=O)OCC1CC1 + OO → CO + O=C(CO)OCC1CC1; broken C-C in CCC(=O)OCC1CC1 86.6, O-O in OO 50.1; formed C-O in CO 91.8, C-O in O=C(CO)OCC1CC1 91.2; ΔH 136.7 - 183.0 = -46.3 kcal/mol

O=CC1(O)COC(F)O1 + CCl → C + O=CC1(O)OC(F)OC1Cl; broken H-C in O=CC1(O)COC(F)O1 97.0, C-Cl in CCl 83.6; formed H-C in C 104.7, C-Cl in O=CC1(O)OC(F)OC1Cl 78.9; ΔH 180.6 - 183.6 = -3.0 kcal/mol

C#Cc1c[nH]cn1 + CCl → C + C#Cc1nc[nH]c1Cl; broken H-C in C#Cc1c[nH]cn1 121.2, C-Cl in CCl 83.6; formed H-C in C 104.7, C-Cl in C#Cc1nc[nH]c1Cl 101.6; ΔH 204.8 - 206.3 = -1.5 kcal/mol

CC(C)CC=CN + O → CC(C)CC=CO + N; broken C-N in CC(C)CC=CN 101.6, O-H in O 118.6; formed C-O in CC(C)CC=CO 109.3, N-H in N 107.2; ΔH 220.2 - 216.5 = 3.7 kcal/mol